Conformers of Nc1ccc(N(B(O)O)C(=O)O)cc1, computed (gas phase, atoms numbered as in the SMILES, hydrogens last, from a machine-learned potential, ±0.4 kJ/mol):

conformer  shape                                                                                                                        energy above the lowest (kJ/mol)
1          H15-N1-C2-C3 -26°; C4-C5-N6-B7 103°; C5-N6-B7-O8 -180°; N6-B7-O8-H19 0°; N6-B7-O9-H20 180°; hydrogen bond O8-H···O11 1.82 Å  0.00
2          H15-N1-C2-C3 -27°; C4-C5-N6-B7 -91°; C5-N6-B7-O8 0°; N6-B7-O8-H19 -180°; N6-B7-O9-H20 0°; hydrogen bond O9-H···O11 1.82 Å    0.07
3          H15-N1-C2-C3 156°; C4-C5-N6-B7 -77°; C5-N6-B7-O8 -180°; N6-B7-O8-H19 0°; N6-B7-O9-H20 -180°                                  16.07
4          H15-N1-C2-C3 -26°; C4-C5-N6-B7 93°; C5-N6-B7-O8 -180°; N6-B7-O8-H19 0°; N6-B7-O9-H20 0°                                      16.92
5          H15-N1-C2-C3 -156°; C4-C5-N6-B7 104°; C5-N6-B7-O8 0°; N6-B7-O8-H19 180°; N6-B7-O9-H20 180°; hydrogen bond O12-H···O9 1.74 Å  45.50